Calculated isomers (gas phase, 298.15 K)

C10H9FN2O (±0.6 kcal/mol):

isomer,relative enthalpy (kcal/mol)
C[C@H](O)c1cc(F)nc2ncccc12,10.1
Nc1ccc(-c2cc(CF)no2)cc1,41.6
CC(=O)Nc1ccc2c(F)c[nH]c2c1,4.6
C#Cc1c(F)ncc(NC(C)=O)c1C,39.1
CC(=O)Nc1c[nH]c2cc(F)ccc12,0.0
COc1ccc(-c2cc(F)[nH]n2)cc1,38.3

C14H17NO (±0.3 kcal/mol):

isomer,relative enthalpy (kcal/mol)
C=CC[C@H](C=C)O/C=C\c1ccc(N)cc1,0.0
C=CC[C@H](C=C)O/C=C/c1ccc(N)cc1,1.1

C11H12O (±0.2 kcal/mol):

isomer,relative enthalpy (kcal/mol)
O/C=C\c1cccc(C2CC2)c1,0.0
O/C=C/c1cccc(C2CC2)c1,1.7

C10H9F3O3 (±0.3 kcal/mol):

isomer,relative enthalpy (kcal/mol)
FC(F)(F)OCO/C=C/Oc1ccccc1,0.4
FC(F)(F)OCO/C=C\Oc1ccccc1,0.0

C5H11BrO (±0.3 kcal/mol):

isomer,relative enthalpy (kcal/mol)
CC(C)COCBr,8.6
CC(C)[C@H](Br)CO,0.0
CCC[C@H](Br)CO,0.8

C7H9NO2 (±0.2 kcal/mol):

isomer,relative enthalpy (kcal/mol)
CC(=O)[C@H](O)/C=C\CC#N,2.5
CC(=O)[C@H](O)/C=C/CC#N,0.0